Calculated bond dissociation enthalpy by substituent (isolated molecules, 298.15 K, ±2 kJ/mol)

| substituent | molecule | product | bond dissociation enthalpy (kJ/mol) |
| --- | --- | --- | --- |
| methylthio | CSN1CCC(C2CC2)C1 | CSN1[CH]CC(C2CC2)C1 + [H] | 375 |
| dimethylamino | CN(C)N1CCC(C2CC2)C1 | CN(C)N1[CH]CC(C2CC2)C1 + [H] | 378 |
| aminomethyl | NCN1CCC(C2CC2)C1 | NCN1[CH]CC(C2CC2)C1 + [H] | 379 |
| ethyl | CCN1CCC(C2CC2)C1 | CCN1[CH]CC(C2CC2)C1 + [H] | 380 |
| formyl | O=CN1CCC(C2CC2)C1 | O=CN1[CH]CC(C2CC2)C1 + [H] | 383 |
| mercapto | SN1CCC(C2CC2)C1 | SN1[CH]CC(C2CC2)C1 + [H] | 383 |
| methoxycarbonyl | COC(=O)N1CCC(C2CC2)C1 | COC(=O)N1[CH]CC(C2CC2)C1 + [H] | 386 |
| methoxy | CON1CCC(C2CC2)C1 | CON1[CH]CC(C2CC2)C1 + [H] | 389 |

| substituent | molecule | product | bond dissociation enthalpy (kJ/mol) |
| --- | --- | --- | --- |
| isopropenyl | C=C(C)C(CCOC)N=O | C=C(C)[CH]CCOC + [N]=O | 115 |
| 4-(trifluoromethyl)phenyl | COCCC(N=O)c1ccc(C(F)(F)F)cc1 | COCC[CH]c1ccc(C(F)(F)F)cc1 + [N]=O | 121 |
| methylthio | COCCC(N=O)SC | COCC[CH]SC + [N]=O | 146 |
| cyanomethyl | COCCC(CC#N)N=O | COCC[CH]CC#N + [N]=O | 164 |
| trimethylsilyl | COCCC(N=O)[Si](C)(C)C | COCC[CH][Si](C)(C)C + [N]=O | 166 |
| H | COCCCN=O | [CH2]CCOC + [N]=O | 169 |
| fluoro | COCCC(F)N=O | COCC[CH]F + [N]=O | 170 |
| methyl | COCCC(C)N=O | C[CH]CCOC + [N]=O | 171 |

| substituent | molecule | product | bond dissociation enthalpy (kJ/mol) |
| --- | --- | --- | --- |
| trifluoromethyl | O=C(CC(F)(F)F)CP(=O)(O)O | O=C([CH]P(=O)(O)O)CC(F)(F)F + [H] | 399 |
| acetyl | CC(=O)CC(=O)CP(=O)(O)O | CC(=O)CC(=O)[CH]P(=O)(O)O + [H] | 400 |
| tert-butyl | CC(C)(C)CC(=O)CP(=O)(O)O | CC(C)(C)CC(=O)[CH]P(=O)(O)O + [H] | 400 |
| phenyl | O=C(Cc1ccccc1)CP(=O)(O)O | O=C([CH]P(=O)(O)O)Cc1ccccc1 + [H] | 401 |
| H | CC(=O)CP(=O)(O)O | CC(=O)[CH]P(=O)(O)O + [H] | 401 |
| isopropyl | CC(C)CC(=O)CP(=O)(O)O | CC(C)CC(=O)[CH]P(=O)(O)O + [H] | 402 |
| methylthio | CSCC(=O)CP(=O)(O)O | CSCC(=O)[CH]P(=O)(O)O + [H] | 405 |
| acetamido | CC(=O)NCC(=O)CP(=O)(O)O | CC(=O)NCC(=O)[CH]P(=O)(O)O + [H] | 405 |